## Bond strengths (computed, isolated molecules, 298.15 K, machine-learned potential, ±0.5 kcal/mol)

### Cc1ccc(C(=O)Cc2ccc(F)cc2)cc1

{"bond": "C-F", "radicals_formed": "Cc1ccc(C(=O)Cc2cc[c]cc2)cc1 + fluorine atom ([F])", "bond_dissociation_enthalpy_kcal_per_mol": 126.5}
{"bond": "C-H", "radicals_formed": "Cc1ccc(C(=O)Cc2c[c]c(F)cc2)cc1 + hydrogen atom ([H])", "bond_dissociation_enthalpy_kcal_per_mol": 115.1}
{"bond": "C-H", "radicals_formed": "Cc1ccc(C(=O)Cc2[c]cc(F)cc2)cc1 + hydrogen atom ([H])", "bond_dissociation_enthalpy_kcal_per_mol": 112.7}
{"bond": "C-H", "radicals_formed": "Cc1[c]cc(C(=O)Cc2ccc(F)cc2)cc1 + hydrogen atom ([H])", "bond_dissociation_enthalpy_kcal_per_mol": 112.6}
{"bond": "C-H", "radicals_formed": "Cc1c[c]c(C(=O)Cc2ccc(F)cc2)cc1 + hydrogen atom ([H])", "bond_dissociation_enthalpy_kcal_per_mol": 111.2}
{"bond": "C-C", "radicals_formed": "methyl radical ([CH3]) + O=C(Cc1ccc(F)cc1)c1cc[c]cc1", "bond_dissociation_enthalpy_kcal_per_mol": 103.8}
{"bond": "C-C", "radicals_formed": "Cc1cc[c]cc1 + O=[C]Cc1ccc(F)cc1", "bond_dissociation_enthalpy_kcal_per_mol": 99.2}
{"bond": "C-C", "radicals_formed": "[CH2]C(=O)c1ccc(C)cc1 + Fc1cc[c]cc1", "bond_dissociation_enthalpy_kcal_per_mol": 97.8}
{"bond": "C-H", "radicals_formed": "[CH2]c1ccc(C(=O)Cc2ccc(F)cc2)cc1 + hydrogen atom ([H])", "bond_dissociation_enthalpy_kcal_per_mol": 88.8}
{"bond": "C-H", "radicals_formed": "Cc1ccc(C(=O)[CH]c2ccc(F)cc2)cc1 + hydrogen atom ([H])", "bond_dissociation_enthalpy_kcal_per_mol": 83.7}
{"bond": "C-C", "radicals_formed": "Cc1ccc([C]=O)cc1 + [CH2]c1ccc(F)cc1", "bond_dissociation_enthalpy_kcal_per_mol": 71.6}

### NC(=O)c1cncs1

{"bond": "C-H", "radicals_formed": "NC(=O)c1[c]ncs1 + hydrogen atom ([H])", "bond_dissociation_enthalpy_kcal_per_mol": 113.0}
{"bond": "C-H", "radicals_formed": "NC(=O)c1cn[c]s1 + hydrogen atom ([H])", "bond_dissociation_enthalpy_kcal_per_mol": 111.7}
{"bond": "N-H", "radicals_formed": "[NH]C(=O)c1cncs1 + hydrogen atom ([H])", "bond_dissociation_enthalpy_kcal_per_mol": 111.0}
{"bond": "C-C", "radicals_formed": "N[C]=O + [c]1cncs1", "bond_dissociation_enthalpy_kcal_per_mol": 105.7}
{"bond": "C-N", "radicals_formed": "amino radical ([NH2]) + O=[C]c1cncs1", "bond_dissociation_enthalpy_kcal_per_mol": 97.5}

### NCc1ncc(C=O)cn1

{"bond": "C-H", "radicals_formed": "NCc1n[c]c(C=O)cn1 + hydrogen atom ([H])", "bond_dissociation_enthalpy_kcal_per_mol": 106.2}
{"bond": "N-H", "radicals_formed": "[NH]Cc1ncc(C=O)cn1 + hydrogen atom ([H])", "bond_dissociation_enthalpy_kcal_per_mol": 100.2}
{"bond": "C-C", "radicals_formed": "NCc1nc[c]cn1 + formyl radical ([CH]=O)", "bond_dissociation_enthalpy_kcal_per_mol": 98.9}
{"bond": "C-C", "radicals_formed": "[CH2]N + O=Cc1cn[c]nc1", "bond_dissociation_enthalpy_kcal_per_mol": 95.7}
{"bond": "C-H", "radicals_formed": "NCc1ncc([C]=O)cn1 + hydrogen atom ([H])", "bond_dissociation_enthalpy_kcal_per_mol": 91.0}
{"bond": "C-N", "radicals_formed": "amino radical ([NH2]) + [CH2]c1ncc(C=O)cn1", "bond_dissociation_enthalpy_kcal_per_mol": 75.3}
{"bond": "C-H", "radicals_formed": "N[CH]c1ncc(C=O)cn1 + hydrogen atom ([H])", "bond_dissociation_enthalpy_kcal_per_mol": 72.8}

### CC(C)(C)c1ccc(OO)cc1

{"bond": "C-H", "radicals_formed": "CC(C)(C)c1c[c]c(OO)cc1 + hydrogen atom ([H])", "bond_dissociation_enthalpy_kcal_per_mol": 114.0}
{"bond": "C-H", "radicals_formed": "CC(C)(C)c1[c]cc(OO)cc1 + hydrogen atom ([H])", "bond_dissociation_enthalpy_kcal_per_mol": 111.3}
{"bond": "C-H", "radicals_formed": "[CH2]C(C)(C)c1ccc(OO)cc1 + hydrogen atom ([H])", "bond_dissociation_enthalpy_kcal_per_mol": 102.4}
{"bond": "C-C", "radicals_formed": "tert-butyl radical (C[C](C)C) + OOc1cc[c]cc1", "bond_dissociation_enthalpy_kcal_per_mol": 99.1}
{"bond": "O-H", "radicals_formed": "CC(C)(C)c1ccc(O[O])cc1 + hydrogen atom ([H])", "bond_dissociation_enthalpy_kcal_per_mol": 85.6}
{"bond": "C-O", "radicals_formed": "CC(C)(C)c1cc[c]cc1 + [O]O", "bond_dissociation_enthalpy_kcal_per_mol": 83.5}
{"bond": "C-C", "radicals_formed": "methyl radical ([CH3]) + C[C](C)c1ccc(OO)cc1", "bond_dissociation_enthalpy_kcal_per_mol": 75.8}
{"bond": "O-O", "radicals_formed": "CC(C)(C)c1ccc([O])cc1 + hydroxyl radical ([OH])", "bond_dissociation_enthalpy_kcal_per_mol": 21.4}